Calculated conformers of C#C[C@H]1CS[C@@H](OC)[C@H](N(C)C)C1 (gas phase, atoms numbered as in the SMILES, hydrogens last, ±0.4 kJ/mol):

conformer: shape | relative energy (kJ/mol)
- 1: S5-C6-O7-C8 -71°; C6-C9-N10-C11 52°; C2 on C3 equatorial; O7 on C6 axial; N10 on C9 axial | 0.0
- 2: S5-C6-O7-C8 -74°; C6-C9-N10-C11 86°; C2 on C3 axial; O7 on C6 equatorial; N10 on C9 equatorial | 11.2
- 3: S5-C6-O7-C8 -68°; C6-C9-N10-C11 -80°; C2 on C3 equatorial; O7 on C6 axial; N10 on C9 axial | 14.0
- 4: S5-C6-O7-C8 -140°; C6-C9-N10-C11 52°; C2 on C3 equatorial; O7 on C6 axial; N10 on C9 axial | 14.2
- 5: S5-C6-O7-C8 -71°; C6-C9-N10-C11 170° | 16.9